Bonds broken and formed, calculated (gas phase, 298.15 K, bond dissociation enthalpies in kcal/mol, ±0.6 kcal/mol):

N#Cc1c[nH]nc1C(F)(F)F + CCl → CC#N + FC(F)(F)c1n[nH]cc1Cl; broken C-C in N#Cc1c[nH]nc1C(F)(F)F 139.6, C-Cl in CCl 83.6; formed C-C in CC#N 122.3, C-Cl in FC(F)(F)c1n[nH]cc1Cl 100.6; ΔH 223.2 - 222.9 = 0.3 kcal/mol